Deprotonation enthalpies (calculated, gas phase, 298.15 K, machine-learned potential, ±0.02 eV)

CNC1CCC(OC)C1

ion formed: atom | deprotonation enthalpy (eV)
C[N-]C1CCC(OC)C1: N | 16.816

CCCCC(C)O

CCCCC(C)[O-]: O | 16.217

CC(=O)CC=NCN(C)C

CC(=O)[CH-]C=NCN(C)C: C | 14.861
[CH2-]C(=O)CC=NCN(C)C: C | 15.613

N#CC(=O)C1CC1

N#CC(=O)[C-]1CC1: C | 15.489

CC(=O)OC1CCN(C(N)=O)C1

CC(=O)OC1CCN(C([NH-])=O)C1: N | 15.603
[CH2-]C(=O)OC1CCN(C(N)=O)C1: C | 15.728